Computed conformers (gas phase, atoms numbered as in the SMILES, hydrogens last, from a machine-learned potential, ±0.4 kJ/mol)

**C=CO[C@H](/C=C\CC(C)=O)C1CCC1**

conformer	shape	relative energy (kJ/mol)
1	C1-C2-O3-C4 -4°; C2-O3-C4-C5 -76°; O3-C4-C5-C6 153°; C5-C6-C7-C8 -87°; C6-C7-C8-C9 -61°	0.00
2	C1-C2-O3-C4 5°; C2-O3-C4-C5 -74°; O3-C4-C5-C6 146°; C5-C6-C7-C8 -116°; C6-C7-C8-C9 -180°	1.14
3	C1-C2-O3-C4 -4°; C2-O3-C4-C5 -75°; O3-C4-C5-C6 149°; C5-C6-C7-C8 -96°; C6-C7-C8-C9 -61°	2.39
4	C1-C2-O3-C4 4°; C2-O3-C4-C5 -72°; O3-C4-C5-C6 -48°; C5-C6-C7-C8 -108°; C6-C7-C8-C9 -69°	4.59
5	C1-C2-O3-C4 -2°; C2-O3-C4-C5 -133°; O3-C4-C5-C6 116°; C5-C6-C7-C8 79°; C6-C7-C8-C9 71°	5.26

**N=C(Cc1ccc(N)cc1)C(N)=O**

conformer	shape	relative energy (kJ/mol)
1	N1-C2-C3-C4 0°; C2-C3-C4-C5 -90°; C6-C7-N8-H19 -156°; N1-C2-C11-N12 -1°; C2-C11-N12-H23 179°	0.00
2	N1-C2-C3-C4 97°; C2-C3-C4-C5 -92°; C6-C7-N8-H19 28°; N1-C2-C11-N12 -8°; C2-C11-N12-H23 4°	6.63